Tautomers (computed, isolated molecules, 298.15 K, ±0.018 eV)

{"tautomer_a": "CC(=O)NC1CN1C#N", "tautomer_b": "CC(O)=NC1CN1C#N", "delta_h_a_to_b_ev": 0.310, "delta_g_a_to_b_ev": 0.350}
{"tautomer_a": "CC(=O)NC1CN1C#N", "tautomer_b": "C=C(O)NC1CN1C#N", "delta_h_a_to_b_ev": 0.936, "delta_g_a_to_b_ev": 0.976}